**Reaction enthalpies from bond strengths (computed, isolated molecules, 298.15 K, bond dissociation enthalpies in kJ/mol, machine-learned potential, ±2 kJ/mol)**

C=CCc1cccc(C(C)C)c1 + water (O) -> CC(C)c1cccc(CC=CO)c1 + hydrogen ([H][H]): ΔH 70.5 kJ/mol
  broken: C-H in C=CCc1cccc(C(C)C)c1 465.8, O-H in water (O) 496.4
  formed: C-O in CC(C)c1cccc(CC=CO)c1 456.3, H-H in hydrogen ([H][H]) 435.4

C=CCc1cccc(C(F)(F)F)c1 + hydrogen peroxide (OO) -> water (O) + OC=CCc1cccc(C(F)(F)F)c1: ΔH -277.7 kJ/mol
  broken: H-C in C=CCc1cccc(C(F)(F)F)c1 466.1, O-O in hydrogen peroxide (OO) 209.5
  formed: H-O in water (O) 496.4, C-O in OC=CCc1cccc(C(F)(F)F)c1 456.9